## Enthalpies of isomers of C5H11ClNP (computed, gas phase, 298.15 K, from a machine-learned potential, ±0.18 kcal/mol)

| isomer | relative enthalpy (kcal/mol) |
| --- | --- |
| CP(C)[C@H]1N[C@@H]1CCl | 0.0 |
| CP(C)[C@H]1N[C@H]1CCl | 1.2 |